# Tautomeric equilibria (calculated, isolated molecules, 298.15 K, ±2 kJ/mol)

tautomer A: tautomer B | ΔH (A to B) (kJ/mol) | ΔG (A to B) (kJ/mol)
- NCC=C(O)c1cccc(CN)c1: NCCC(=O)c1cccc(CN)c1 | -31.8 | -33.4